A distorted molecule: computed positions (Å) and forces (eV/Å, ±0.009); atoms in the order of the SMILES, hydrogens last

O=C(O)[C@@H]1O[C@@H]1CO

Energy above the relaxed shape: 0.254 eV

| atom | x (Å) | y (Å) | z (Å) | Fx (eV/Å) | Fy (eV/Å) | Fz (eV/Å) |
| --- | --- | --- | --- | --- | --- | --- |
| O1 | 1.134 | -1.832 | 1.115 | -0.057 | -1.020 | 0.112 |
| C2 | 0.847 | -0.681 | 1.134 | 0.011 | 1.283 | 1.394 |
| O3 | 0.362 | -0.009 | 2.240 | 1.026 | 2.255 | -3.999 |
| C4 | 1.177 | 0.213 | -0.003 | 0.508 | -0.071 | -0.303 |
| O5 | 0.560 | 1.466 | -0.142 | -0.443 | 0.839 | 0.379 |
| C6 | 0.251 | 0.459 | -1.086 | -0.602 | -0.050 | -0.828 |
| C7 | -1.161 | -0.028 | -1.108 | -0.942 | -0.387 | -0.637 |
| O8 | -1.729 | -0.186 | 0.167 | 0.356 | 0.073 | 0.040 |
| H9 | 0.191 | -0.609 | 2.889 | -0.692 | -2.828 | 2.798 |
| H10 | 2.216 | 0.236 | -0.306 | 0.163 | -0.338 | 0.395 |
| H11 | 0.650 | 0.635 | -2.076 | 0.190 | -0.009 | -0.065 |
| H12 | -1.797 | 0.666 | -1.699 | 0.509 | -0.226 | 0.098 |
| H13 | -1.208 | -1.011 | -1.604 | 0.117 | 0.354 | 0.133 |
| H14 | -1.513 | 0.637 | 0.609 | -0.143 | 0.124 | 0.481 |

Bond to hydrogen, length, relaxed length, force on H away from its neighbour:
O3–H9 0.900 0.965 4.033
C4–H10 1.083 1.083 0.039
C6–H11 1.082 1.085 0.128
C7–H12 1.111 1.096 -0.484
C7–H13 1.102 1.090 -0.381
O8–H14 0.959 0.962 0.296